Enthalpies of homolysis of C=C(C)C1CN=NN1, calculated (isolated molecules, 298.15 K, ±0.02 eV)

bond,radicals formed,enthalpy of homolysis (eV)
C-H,C=C(C)[C]1CN=NN1 + [H],3.464
C-H,C=C(C)C1[CH]N=NN1 + [H],3.606
C-H,[CH2]C(=C)C1CN=NN1 + [H],3.859
C-C,C=[C]C + [CH]1CN=NN1,3.931
N-H,C=C(C)C1CN=N[N]1 + [H],4.071
C-C,C=[C]C1CN=NN1 + [CH3],4.370
C-H,[CH]=C(C)C1CN=NN1 + [H],4.867